# Computed bond dissociation enthalpies (isolated molecules, 298.15 K, ±0.5 kcal/mol)

## FC(F)(F)Oc1cnn[nH]1

bond: radicals formed; bond dissociation enthalpy (kcal/mol)
C-F: [F] + F[C](F)Oc1cnn[nH]1; 127.4
C-O: F[C](F)F + [O]c1cnn[nH]1; 69.7
C-O: [O]C(F)(F)F + [c]1cnn[nH]1; 112.2
C-H: FC(F)(F)Oc1[c]nn[nH]1 + [H]; 120.9
N-H: FC(F)(F)OC1=CN=N[N]1 + [H]; 99.4

## C(=CC1CCCCC1)c1nn[nH]n1

C-C: [CH]=Cc1nn[nH]n1 + [CH]1CCCCC1; 102.1
C-C: [CH]=CC1CCCCC1 + [c]1nn[nH]n1; 127.3
C-H: [C](=CC1CCCCC1)c1nn[nH]n1 + [H]; 109.2
C-H: [C](=Cc1nn[nH]n1)C1CCCCC1 + [H]; 108.1
C-H: C(=Cc1nn[nH]n1)[C]1CCCCC1 + [H]; 79.1
C-H: [CH]1CCCCC1C=Cc1nn[nH]n1 + [H]; 98.4
C-H: [CH]1CCCC(C=Cc2nn[nH]n2)C1 + [H]; 97.8
C-H: [CH]1CCC(C=Cc2nn[nH]n2)CC1 + [H]; 98.0
N-H: C(=CC1CCCCC1)C1=N[N]N=N1 + [H]; 100.0

## C#Cc1ccnc(C=O)c1

C-C: [C]#C + O=Cc1c[c]ccn1; 138.3
C-C: C#Cc1c[c]ncc1 + [CH]=O; 93.9
C-H: [C]#Cc1ccnc(C=O)c1 + [H]; 134.1
C-H: C#Cc1[c]cnc(C=O)c1 + [H]; 114.9
C-H: C#Cc1c[c]nc(C=O)c1 + [H]; 108.4
C-H: C#Cc1ccnc([C]=O)c1 + [H]; 93.5
C-H: C#Cc1[c]c(C=O)ncc1 + [H]; 116.5

## COC(=O)c1ccc([N+](=O)[O-])o1

C-O: [CH3] + [O]C(=O)c1ccc([N+](=O)[O-])o1; 90.8
C-O: C[O] + O=[C]c1ccc([N+](=O)[O-])o1; 101.3
C-C: CO[C]=O + O=[N+]([O-])c1cc[c]o1; 113.2
C-H: [CH2]OC(=O)c1ccc([N+](=O)[O-])o1 + [H]; 99.8
C-H: COC(=O)c1[c]cc([N+](=O)[O-])o1 + [H]; 121.8
C-H: COC(=O)c1c[c]c([N+](=O)[O-])o1 + [H]; 122.4
C-N: COC(=O)c1cc[c]o1 + O=[N+][O-]; 73.9